# Geometry and vibrations, computed (gas phase, Å, at the energy minimum)

## O=C(N[C@@H]1CCC[C@@H](CO)C1)c1ccccc1, C14H19NO2

36
C14H19NO2
C 0.9140 1.1160 -1.9882
H 0.9550 2.4319 -4.9293
H -2.3233 0.7992 5.7821
H -0.1334 -0.2772 -3.2269
C 1.1600 -1.7345 -1.2520
C -0.2017 -1.0403 -1.2351
O 1.0000 1.7140 -4.2974
H 1.2878 -2.2006 -2.2329
C -1.3499 -0.7383 2.3678
C 0.8576 2.2541 -2.9895
O -1.1932 -2.5764 0.8656
C 2.2596 0.3942 -2.0159
C -1.0710 0.9737 4.0486
H -1.1936 0.6342 -2.1631
C 2.2961 -0.7488 -1.0066
H 2.2135 -0.3460 0.0070
H -0.5738 1.8677 4.3967
H 1.6628 2.9654 -2.7804
H 0.7990 1.5827 -1.0010
H 2.4210 0.0014 -3.0223
C -1.0184 -1.3825 1.0562
C -2.3134 -1.3533 3.1651
C -2.0493 0.3690 4.8292
H -0.0991 2.7784 -2.8957
C -0.7239 0.4231 2.8199
H -0.9696 -1.7675 -1.5005
H -2.7695 -2.2657 2.8090
C -2.6677 -0.7967 4.3865
C -0.2278 0.1244 -2.2175
H -0.5373 0.4318 0.2730
N -0.5249 -0.5566 0.1014
H 3.0629 1.1073 -1.8173
H -3.4235 -1.2717 4.9957
H 0.0616 0.8855 2.2364
H 1.1590 -2.5313 -0.5090
H 3.2542 -1.2667 -1.0600

Frequencies (harmonic, cm-1): 26, 35, 45, 67, 106, 118, 149, 172, 213, 226, 248, 261, 317, 322, 377, 381, 402, 411, 434, 476, 493, 515, 606, 625, 671, 689, 704, 722, 787, 811, 840, 864, 867, 878, 896, 922, 945, 966, 979, 995, 1008, 1012, 1017, 1036, 1050, 1060, 1081, 1100, 1129, 1132, 1150, 1166, 1174, 1176, 1199, 1212, 1234, 1272, 1278, 1296, 1306, 1328, 1329, 1342, 1351, 1364, 1375, 1382, 1395, 1413, 1417, 1452, 1480, 1486, 1491, 1496, 1508, 1521, 1522, 1550, 1629, 1653, 1728, 2982, 3000, 3024, 3030, 3033, 3034, 3037, 3070, 3076, 3085, 3095, 3101, 3173, 3185, 3196, 3206, 3214, 3655, 3866
Zero-point energy: 195.7 kcal/mol
Entropy at 298.15 K (vibrations below 60 cm^-1 counted as 60): 530.9 J/(mol K)
Rotational constants (GHz): 0.986, 0.216, 0.199

## CN(C)[C@@H]1C[C@@H]2CCC[C@@H]2[C@H]2[C@H](CC[C@H]2Br)C1, C15H26BrN

43
C15H26BrN
H 1.1909 0.2386 1.7017
C -3.4812 0.8546 0.7474
H 1.6010 3.1522 -0.8375
H -3.0888 1.8696 0.9096
H -0.1418 -2.5615 -0.7033
H 1.9174 -2.3644 2.8817
C 3.0580 1.5345 -0.5650
H 3.4573 1.1643 0.3768
N -3.0224 0.2535 -0.4922
H 0.4437 1.5214 -1.9984
H 2.7428 -0.5731 1.5907
C 1.1186 -1.8451 2.3555
H -2.0899 -1.8540 0.4600
H 1.0094 -3.6270 1.1126
H -0.5264 -3.2331 1.8772
C -0.6932 1.1981 -0.2378
H -1.2007 -0.7338 1.4750
C 0.3599 -2.8030 1.4107
H -1.2184 2.1145 -0.5187
H 1.4705 2.3210 0.6992
H -3.1985 0.2357 1.5962
H -1.3802 -0.3839 -1.5312
C 1.3789 -0.1605 -1.1266
H -0.5212 1.2700 0.8390
C -1.2545 -1.1502 0.4644
C 0.6430 1.1925 -0.9732
Br 4.2106 -0.9506 -1.4972
C -1.5805 -0.0257 -0.5155
C 1.6705 -0.7094 1.4582
H -3.1190 0.5801 -2.5494
C 1.6717 2.1748 -0.3620
H -4.5683 0.9186 0.7259
H -3.0538 2.0838 -1.6076
H 0.9763 -0.6930 -1.9926
H 3.7937 2.2137 -0.9904
H 2.7499 0.7084 -2.5304
C 0.0218 -1.9463 0.1860
C 1.3324 -1.1563 0.0290
C 2.7729 0.3659 -1.4979
H -4.5317 1.1149 -1.6336
H 0.4510 -1.4424 3.1163
C -3.4440 1.0542 -1.6240
H 2.0719 -1.9216 -0.2286

Frequencies (harmonic, cm-1): 46, 70, 83, 99, 113, 127, 134, 160, 193, 204, 230, 248, 257, 278, 308, 331, 335, 364, 384, 423, 464, 507, 511, 545, 620, 634, 674, 714, 759, 776, 796, 828, 849, 865, 902, 904, 908, 927, 953, 968, 984, 1004, 1017, 1030, 1044, 1054, 1059, 1070, 1080, 1082, 1118, 1124, 1126, 1132, 1166, 1179, 1185, 1192, 1212, 1222, 1237, 1243, 1250, 1258, 1269, 1282, 1286, 1297, 1300, 1307, 1314, 1322, 1330, 1333, 1342, 1354, 1359, 1363, 1372, 1387, 1405, 1413, 1418, 1424, 1443, 1470, 1485, 1492, 1494, 1496, 1497, 1506, 1508, 1514, 1518, 1524, 1526, 2940, 2951, 3004, 3008, 3015, 3019, 3027, 3030, 3036, 3049, 3054, 3056, 3064, 3066, 3067, 3072, 3078, 3078, 3088, 3091, 3096, 3100, 3116, 3116, 3128, 3130
Zero-point energy: 246.4 kcal/mol
Entropy at 298.15 K (vibrations below 60 cm^-1 counted as 60): 545.5 J/(mol K)
Rotational constants (GHz): 0.622, 0.219, 0.188